Car of single atoms of H, Na and O, Na8H8O9, computed:

Start (Å):
O (-5.38, -0.00, -0.05); Na (-2.19, -0.02, -0.09); O (-0.62, 0.03, 0.01); H (0.86, -0.03, 0.06); Na (2.59, 0.03, 0.02); O (4.09, 0.02, 0.13); H (5.36, 0.30, -0.02); Na (5.36, 1.81, -0.03); O (4.00, 2.09, 0.02); H (2.61, 2.33, 0.01); Na (1.83, 3.81, -0.09); O (0.70, 4.22, 0.11); H (-0.90, 4.26, 0.03); Na (-2.31, 3.97, 0.02); O (-2.93, 2.57, 0.04); H (-4.37, 2.19, 0.01); Na (-5.31, 1.56, 0.01); O (-1.75, -1.62, -0.08); H (-4.68, -1.61, 0.04); Na (-3.89, -2.84, 0.02); O (-2.46, -3.00, 0.05); H (4.74, -1.72, 0.02); Na (1.65, -1.57, -0.04); O (2.52, -2.78, -0.01); H (3.97, -2.86, 0.05)

Relaxed: Na8H8O9
Energy released: 76.1 eV, ±2%

Relaxed positions (Å):
O -4.77 -2.08 -1.06
Na -0.21 -0.48 -1.24
O 0.69 0.72 0.59
H 0.96 1.44 1.17
Na 2.65 -0.30 -0.04
O 4.54 0.69 0.10
H 5.35 0.27 -0.19
Na 4.47 2.65 0.89
O 3.45 4.33 1.72
H 3.92 4.89 2.33
Na 1.40 4.78 1.32
O -0.53 4.21 0.65
H -1.26 4.81 0.67
Na -0.88 2.27 -0.24
O -1.78 0.95 -1.80
H -1.96 1.42 -2.61
Na -3.36 -0.48 -1.19
O -1.74 -1.63 0.12
H -5.67 -2.17 -1.38
Na -3.33 -3.23 -0.07
O -1.14 -3.00 0.30
H -0.25 -2.85 -0.12
Na 0.03 -1.23 1.44
O 1.21 -2.04 -0.41
H 1.72 -2.78 -0.74


House of single atoms of C, Cl and Mg, C6Cl4Mg6:

Start (Å):
Cl (-3.94, 0.03, -0.06); Mg (-2.12, 0.04, -0.01); Mg (-0.19, -0.11, -0.02); Mg (1.52, -0.10, 0.01); C (3.52, 0.00, 0.05); Mg (4.06, 1.37, 0.00); C (3.88, 3.22, -0.02); C (3.99, 5.17, 0.03); Cl (2.72, 6.51, -0.07); Cl (1.62, 7.85, -0.02); Cl (0.12, 9.24, -0.05); Mg (-1.12, 8.24, 0.02); Mg (-2.43, 6.94, 0.01); C (-3.77, 5.62, -0.07); C (-3.98, 3.69, -0.02); C (-3.87, 1.95, 0.00)

Relaxed: C3Cl3Mg4 and C3ClMg2
Energy released: 5185 kJ/mol, ±2%

Heated to 2200 K, 1.5 ps at each temperature: C4Cl3Mg4, C2ClMg and Mg


Star of single atoms of H and O, H8O13:

Start (Å):
O 0.03 3.72 0.03
O -0.31 2.61 -0.00
H -0.69 1.58 -0.01
O -1.06 0.65 -0.10
H -1.40 -0.40 0.08
H -1.57 -1.37 -0.05
O -1.96 -2.38 -0.01
O -0.98 -2.04 -0.06
O -0.07 -1.49 0.01
H 0.75 -0.96 -0.05
H 1.64 -0.28 -0.01
O 2.40 0.43 -0.00
O 3.31 1.03 0.02
H 1.64 1.06 -0.05
O 0.52 1.16 0.03
H -1.51 1.10 -0.04
O -2.65 1.19 0.01
O -2.39 0.40 -0.09
H 0.97 -2.13 -0.01
O 1.87 -2.80 0.10
O 1.71 -1.40 -0.04

Relaxed: H2O2, H2O, 2 HO2, 2 O2 and 2 HO
Energy released: 1865 kcal/mol, ±2%

Heated to 2200 K, 1.5 ps at each temperature: H2O2, 2 H2O, HO2, 3 O2 (oxygen) and HO


Star of single atoms of Si, Si21:

Start (Å):
Si -0.05 7.55 0.02
Si -0.59 5.54 0.03
Si -1.41 3.50 0.01
Si -1.96 1.36 -0.02
Si -2.73 -0.74 0.03
Si -3.48 -2.76 0.01
Si -3.95 -4.88 0.03
Si -2.04 -4.22 -0.00
Si -0.14 -3.06 -0.02
Si 1.68 -1.76 0.06
Si 3.39 -0.56 -0.01
Si 5.08 0.72 -0.05
Si 6.82 2.15 -0.06
Si 3.29 2.31 -0.01
Si 0.98 2.35 0.02
Si -3.30 2.28 -0.03
Si -5.43 2.45 0.03
Si -5.07 0.81 -0.00
Si 2.02 -4.32 -0.00
Si 3.75 -5.64 0.07
Si 3.39 -2.86 -0.08

Relaxed: Si21
Energy released: 30.0 eV, ±2%